# Calculated molecules in contact (gas phase, best geometry found, against the relaxed molecules far apart, ±0.1 kcal/mol)

{"pair": "C[C@@H](Cl)C1CC1 with CF (fluoromethane)", "binding_energy_kcal_per_mol": 3.1, "closest_contact": "H···F 2.60 Å"}
{"pair": "C=CC(=C)C=C with CCO (ethanol)", "binding_energy_kcal_per_mol": 4.1, "closest_contact": "C···H 2.44 Å"}